# Isomers, computed (isolated molecules, 298.15 K)

## C13H9N (±0.6 kcal/mol)

isomer                  relative enthalpy (kcal/mol)
C(#Cc1ccccn1)c1ccccc1   0.0
C#Cc1ccc2ccc(C=C)nc2c1  6.1

## C11H19N3O (±0.2 kcal/mol)

isomer                                     relative enthalpy (kcal/mol)
C#C[C@@H]1CN[C@@H]2C[C@H](NO)CCN[C@H]2C1   0.0
C#C[C@@H]1CN[C@@H]2C[C@H](NO)CCN[C@@H]2C1  3.0
C#C[C@@H]1CN[C@@H]2C[C@@H](NO)CCN[C@H]2C1  4.3
C#C[C@@H]1CN[C@H]2C[C@@H](NO)CCN[C@H]2C1   4.3

## C5H11N3O2 (±0.2 kcal/mol)

isomer                relative enthalpy (kcal/mol)
CN(C)C/C(=N\O)C(N)=O  0.0
CN(C)C/C(=N/O)C(N)=O  0.2

## C12H16N4O2S (±0.3 kcal/mol)

isomer                             relative enthalpy (kcal/mol)
O/N=C/c1nc(/N=N/C2CCCCC2)cc(S)c1O  0.0
O/N=C\c1nc(/N=N/C2CCCCC2)cc(S)c1O  6.5

## C8H13NO3S2 (±0.2 kcal/mol)

isomer                                relative enthalpy (kcal/mol)
CO[C@@]1(C#N)C[C@H](S(C)(=O)=O)CCS1   0.0
CO[C@@]1(C#N)C[C@@H](S(C)(=O)=O)CCS1  1.5

## C4H4FNO (±0.3 kcal/mol)

isomer            relative enthalpy (kcal/mol)
Cc1coc(F)n1       0.0
C#CC[C@@H](F)N=O  85.1

## C10H18 (±0.2 kcal/mol)

isomer                    relative enthalpy (kcal/mol)
CC[C@@H]1CC[C@H]1C1CCC1   0.0
CC[C@@H]1CC[C@@H]1C1CCC1  1.2

## C15H32N2SSi (±0.3 kcal/mol)

isomer                                          relative enthalpy (kcal/mol)
CN([C@@H]1CCCCN1)[C@@H]1CCSCC[C@H]1[Si](C)(C)C  0.0
CN([C@@H]1CCCCN1)[C@H]1CCSCC[C@H]1[Si](C)(C)C   0.3
CN([C@@H]1CCCCN1)[C@H]1CCSCC[C@@H]1[Si](C)(C)C  1.7